Calculated geometry (isolated molecules, Å, at the energy minimum)

19
C9H5F3OS
F 0.9894 -2.4960 -3.4013
F 0.7170 -0.5383 -4.2369
H 1.9570 0.6844 0.9949
C -2.2198 0.2821 1.3596
H -3.5156 0.8563 3.1084
H -1.1097 1.6260 4.1509
C 2.0150 -0.1783 -1.0454
C 1.0973 -0.6744 -1.9248
S -0.5008 -0.6197 -1.2976
C 0.0584 0.0802 0.1724
C -1.3711 1.1866 3.2067
C -0.8699 0.4075 1.2281
H 3.0699 -0.1300 -1.2631
C 1.3690 -1.2168 -3.2833
F 2.6714 -1.1567 -3.5667
C -2.5437 0.7926 2.6541
O -0.3369 0.9604 2.3528
C 1.4186 0.2578 0.1641
H -2.8952 -0.1239 0.6270
SMILES: FC(F)(F)c1ccc(-c2ccco2)s1

14
C7H6O
C 0.9863 1.1723 -0.6234
O 2.2252 1.5584 -1.2291
H 0.3241 -1.7354 2.4010
H 0.7459 2.8731 -2.0070
C -2.9081 -1.7617 1.9156
H 0.8577 1.2282 -2.8212
C -1.7253 -1.5870 1.7518
H 1.0654 -0.8935 -1.3604
C -0.3191 -1.3988 1.5967
H 0.7088 1.7587 0.2435
H -3.9503 -1.9115 2.0495
C 0.2188 -0.8449 0.5324
C 1.0122 1.8269 -1.9322
C 0.7584 -0.2847 -0.5172
SMILES: C#CC=C=C[C@@H]1CO1

14
C5H6BrFO
C -0.4789 0.4319 1.7275
C 0.0051 -0.4180 -0.3943
F -1.5024 -0.7686 3.4064
Br 0.6082 -1.4129 -2.9542
H 0.5544 -1.2715 0.0168
C 0.6167 -0.0028 -1.6927
H -1.0312 -0.7317 -0.5594
H -0.4217 1.2908 2.3779
O 0.0499 0.6712 0.5016
H 1.5416 1.3972 -2.9566
C 1.1189 1.1874 -1.9872
C -1.0228 -0.7078 2.1484
H -1.1393 -1.6273 1.6010
H 1.1015 1.9621 -1.2352
SMILES: C=C(Br)CO/C=C/F

14
C5H6BrFO
H -0.4687 -1.7485 -0.3703
C 1.5737 1.0658 0.1217
C 1.0035 0.5352 1.1945
H -1.0223 -1.5651 -2.7594
H -0.9502 0.7325 2.0200
C -0.4254 0.0915 1.3137
H -0.4610 -0.9325 1.6973
H 2.6099 1.3641 0.1203
C -1.1595 -0.7509 -2.0684
H 0.9823 1.2068 -0.7717
C -0.8783 -0.8316 -0.7732
O -1.1194 0.1910 0.0877
F -1.6555 0.3676 -2.6138
Br 1.9710 0.2741 2.8017
SMILES: C=C(Br)CO/C=C\F

25
C11H12FN
C 1.0701 -0.1008 -0.0775
C 2.0365 1.0330 -0.0361
C -1.3620 -1.2179 -2.7425
H 3.0712 0.8036 0.1910
C -0.6926 -0.6165 2.6832
C -2.0417 0.9655 -1.9460
C 0.5672 -0.4138 3.0629
H -1.5371 -2.0559 -3.4002
C -2.2127 -0.1292 -2.7740
F -3.2454 -0.1371 -3.6352
C 1.5903 0.3416 2.2728
H 0.9170 -0.8187 4.0058
H 1.9551 1.1898 2.8578
H -1.0700 -0.2193 1.7518
C -0.2980 -1.1992 -1.8473
C -0.0894 -0.1100 -1.0039
H 1.4851 -1.0781 0.1492
H 2.4589 -0.3127 2.0955
H -2.7370 1.7901 -1.9990
N 1.0563 0.8563 1.0242
C -0.9722 0.9686 -1.0590
H -0.8220 1.8027 -0.3876
H 1.8700 1.8813 -0.6857
H 0.3757 -2.0449 -1.8058
H -1.3732 -1.1783 3.3056
SMILES: C=CC[N@@]1C[C@@H]1c1ccc(F)cc1